Geometry and vibrations of OC[C@]12CCCC[C@@]1(NC[C@H]1CCNC1)CCCN2, C15H29N3O (calculated, gas phase, Å, at the energy minimum):

Vibrational wavenumbers, cm⁻¹: 25, 46, 51, 76, 108, 138, 164, 171, 190, 214, 232, 248, 260, 269, 282, 329, 336, 361, 364, 380, 402, 430, 446, 478, 497, 500, 555, 584, 602, 615, 686, 709, 716, 770, 802, 825, 838, 848, 865, 884, 891, 894, 910, 927, 930, 954, 961, 972, 981, 1003, 1012, 1025, 1030, 1045, 1056, 1072, 1093, 1097, 1111, 1126, 1128, 1140, 1144, 1156, 1159, 1183, 1195, 1198, 1217, 1225, 1228, 1249, 1267, 1279, 1289, 1299, 1307, 1314, 1317, 1327, 1335, 1340, 1355, 1367, 1372, 1376, 1382, 1384, 1385, 1393, 1399, 1401, 1406, 1417, 1467, 1476, 1479, 1492, 1493, 1495, 1500, 1502, 1502, 1504, 1510, 1513, 1522, 1530, 1536, 2938, 2964, 3014, 3015, 3016, 3027, 3030, 3040, 3041, 3044, 3047, 3050, 3058, 3068, 3070, 3072, 3078, 3078, 3092, 3094, 3096, 3098, 3111, 3113, 3118, 3504, 3509, 3524, 3858
Zero-point energy: 278.2 kcal/mol
Entropy at 298.15 K (vibrations below 60 cm^-1 counted as 60): 565.1 J/(mol K)
Rotational constants (GHz): 0.615, 0.218, 0.207

48
C15H29N3O
H -1.438 -2.409 -2.374
H 4.986 1.583 2.210
H -1.553 0.824 1.409
C 0.865 0.079 1.382
H -1.949 -3.518 -0.563
C -0.500 1.316 -1.834
H 0.715 1.052 1.874
H 0.175 -0.621 1.855
C -0.826 -1.544 -2.101
C -0.721 0.480 -0.564
H 2.420 -1.358 1.198
N 0.617 0.108 -0.053
C -1.526 1.323 0.439
H 2.905 1.592 0.965
H -2.989 2.223 -0.882
C 2.289 -0.375 1.652
C -1.543 -1.798 0.258
N -2.856 -0.442 -1.362
H 3.172 1.454 3.636
H -1.467 1.647 -2.209
C 0.205 0.560 -2.953
H -3.338 -1.299 -1.610
C -1.505 -0.819 -0.931
H 0.063 2.211 -1.549
H -1.576 -0.354 -3.724
H -0.531 -2.143 0.476
H 0.328 1.218 -3.815
H 0.139 -1.916 -1.749
H 3.001 -1.423 3.426
H -3.513 2.077 0.788
H 5.069 -0.179 2.161
H -1.940 -1.323 1.152
H -4.633 0.438 -0.763
C 2.604 -0.441 3.170
H 1.303 0.720 -0.476
C 4.389 0.673 2.222
C -2.964 1.571 -0.008
H 1.721 -0.271 3.786
H 1.207 0.253 -2.641
H -3.778 -0.333 0.568
N 3.630 0.565 3.468
H 3.764 0.283 0.145
O -2.409 -2.902 0.007
C 3.348 0.601 1.101
H -0.104 -1.244 -4.104
C -0.609 -0.668 -3.327
C -3.641 0.257 -0.349
H -1.004 2.272 0.592